# Geometry, computed (isolated molecules, Å, at the energy minimum)

## C#Cc1cnncc1COC, C8H8N2O

Rotational constants (GHz): 1.492, 0.902, 0.566

19
C#Cc1cnncc1COC C8H8N2O
C -0.277 -1.729 2.802
C -0.012 -0.702 2.228
C 0.301 0.506 1.535
C 0.725 1.648 2.226
N 1.034 2.796 1.641
N 0.945 2.894 0.313
C 0.547 1.841 -0.397
C 0.207 0.606 0.154
C -0.238 -0.554 -0.680
O -0.245 -0.187 -2.033
C -0.666 -1.256 -2.853
H -0.509 -2.628 3.319
H 0.818 1.631 3.303
H 0.498 1.991 -1.464
H -1.239 -0.870 -0.357
H 0.434 -1.404 -0.509
H -1.681 -1.571 -2.594
H -0.649 -0.899 -3.878
H 0.006 -2.113 -2.755

## C#Cc1cnnn1CCc1ccccc1F, C12H10FN3

Rotational constants (GHz): 0.860, 0.441, 0.427

26
C#Cc1cnnn1CCc1ccccc1F C12H10FN3
C 2.077 0.308 -2.043
C 1.278 -0.547 -1.750
C 0.333 -1.536 -1.396
C 0.450 -2.879 -1.105
N -0.774 -3.367 -0.803
N -1.647 -2.397 -0.891
N -0.995 -1.289 -1.258
C -1.702 -0.025 -1.343
C -1.979 0.544 0.048
C -0.712 0.792 0.812
C -0.184 -0.148 1.696
C 1.020 0.079 2.354
C 1.718 1.262 2.138
C 1.217 2.215 1.258
C 0.025 1.952 0.614
F -0.449 2.864 -0.261
H 2.786 1.058 -2.296
H 1.331 -3.494 -1.103
H -1.083 0.655 -1.926
H -2.632 -0.209 -1.876
H -2.540 1.470 -0.073
H -2.603 -0.163 0.593
H -0.727 -1.070 1.861
H 1.410 -0.665 3.033
H 2.650 1.446 2.651
H 1.735 3.143 1.064

## C#Cc1cnno1, C4H2N2O

Rotational constants (GHz): 10.324, 2.006, 1.680

9
C#Cc1cnno1 C4H2N2O
C 0.007 -1.503 -1.989
C 0.030 -0.712 -1.080
C 0.052 0.203 -0.005
C -0.235 0.075 1.316
N -0.036 1.307 1.886
N 0.338 2.136 1.021
O 0.415 1.471 -0.236
H -0.011 -2.198 -2.792
H -0.558 -0.779 1.879

## C#Cc1cnoc1C(C)C, C8H9NO

Rotational constants (GHz): 1.703, 1.202, 0.830

19
C#Cc1cnoc1C(C)C C8H9NO
C 2.733 -0.257 -2.119
C 1.958 -0.690 -1.303
C 1.042 -1.197 -0.348
C 0.984 -2.497 0.234
N -0.003 -2.614 1.077
O -0.639 -1.369 1.077
C -0.008 -0.544 0.229
C -0.536 0.840 0.085
C -1.972 0.819 -0.438
C -0.442 1.594 1.411
H 3.412 0.122 -2.842
H 1.633 -3.338 0.058
H 0.106 1.328 -0.650
H -2.334 1.837 -0.572
H -2.626 0.312 0.270
H -2.036 0.301 -1.394
H -1.057 1.108 2.168
H 0.584 1.628 1.774
H -0.798 2.615 1.284

## C#Cc1cnoc1N[C@@H]1CC[C@@]23NCSC[C@@H]2CSC[C@@H]13, C15H19N3OS2

Rotational constants (GHz): 0.368, 0.213, 0.173

40
C#Cc1cnoc1N[C@@H]1CC[C@@]23NCSC[C@@H]2CSC[C@@H]13 C15H19N3OS2
C -2.608 -2.298 3.276
C -2.025 -2.769 2.328
C -1.320 -3.278 1.215
C -1.625 -4.354 0.338
N -0.751 -4.500 -0.617
O 0.210 -3.480 -0.388
C -0.145 -2.787 0.696
N 0.675 -1.791 1.115
C 1.433 -1.043 0.112
C 2.331 -0.001 0.811
C 1.834 1.377 0.353
C 0.414 1.142 -0.173
N -0.468 0.913 0.997
C -1.027 2.121 1.554
S -2.319 2.865 0.485
C -1.609 2.344 -1.105
C -0.085 2.320 -1.043
C 0.538 2.365 -2.437
S 0.291 0.856 -3.390
C 1.183 -0.201 -2.238
C 0.538 -0.234 -0.859
H -3.130 -1.902 4.111
H -2.469 -5.022 0.377
H 0.226 -1.184 1.789
H 2.019 -1.771 -0.446
H 2.240 -0.116 1.889
H 3.379 -0.155 0.561
H 2.462 1.771 -0.448
H 1.839 2.113 1.157
H -1.237 0.310 0.724
H -0.228 2.840 1.726
H -1.509 1.910 2.506
H -2.002 1.370 -1.393
H -1.952 3.069 -1.841
H 0.230 3.243 -0.543
H 1.611 2.558 -2.377
H 0.093 3.177 -3.011
H 1.183 -1.206 -2.658
H 2.222 0.135 -2.184
H -0.443 -0.706 -0.967